# Computed conformers (gas phase, atoms numbered as in the SMILES, hydrogens last, ±0.4 kJ/mol)

## CP(C)[C@H]1CC[C@@H](c2ccncc2)C1=O

| conformer | shape | ΔE (kJ/mol) |
| --- | --- | --- |
| 1 | C1-P2-C4-C5 72°; C6-C7-C8-C9 -118° | 0.00 |
| 2 | C1-P2-C4-C5 -83°; C6-C7-C8-C9 179° | 1.25 |
| 3 | C1-P2-C4-C5 172°; C6-C7-C8-C9 179° | 1.34 |
| 4 | C1-P2-C4-C5 76°; C6-C7-C8-C9 1° | 2.53 |
| 5 | C1-P2-C4-C5 178°; C6-C7-C8-C9 -70° | 7.73 |

## CP(C)[C@H]1CCCC1=O

| conformer | shape | ΔE (kJ/mol) |
| --- | --- | --- |
| 1 | C1-P2-C4-C5 76° | 0.00 |
| 2 | C1-P2-C4-C5 -88° | 0.57 |
| 3 | C1-P2-C4-C5 64° | 1.11 |
| 4 | C1-P2-C4-C5 -82° | 1.18 |
| 5 | C1-P2-C4-C5 -62° | 8.52 |

## CS(=O)(=O)[C@H]1CC[C@@H](C(=O)O)C1=O

| conformer | shape | ΔE (kJ/mol) |
| --- | --- | --- |
| 1 | C1-S2-C5-C6 175°; C7-C8-C9-O10 -25°; C8-C9-O11-H23 -10°; hydrogen bond O11-H···O13 1.87 Å | 0.00 |
| 2 | C1-S2-C5-C6 -180°; C7-C8-C9-O10 -126°; C8-C9-O11-H23 178° | 2.46 |
| 3 | C1-S2-C5-C6 -167°; C7-C8-C9-O10 99°; C8-C9-O11-H23 177° | 5.72 |
| 4 | C1-S2-C5-C6 177°; C7-C8-C9-O10 -175°; C8-C9-O11-H23 176° | 7.09 |

## CS(=O)(=O)[C@H]1CC[C@H](C2CCC2)C1=O

| conformer | shape | ΔE (kJ/mol) |
| --- | --- | --- |
| 1 | C1-S2-C5-C6 176°; C7-C8-C9-C10 170° | 0.00 |
| 2 | C1-S2-C5-C6 177°; C7-C8-C9-C10 178° | 1.10 |
| 3 | C1-S2-C5-C6 176°; C7-C8-C9-C10 -42° | 3.41 |
| 4 | C1-S2-C5-C6 176°; C7-C8-C9-C10 180° | 3.58 |
| 5 | C1-S2-C5-C6 178°; C7-C8-C9-C10 -68° | 3.62 |

## CS(=O)(=O)[C@H]1CC[C@@H](C2CCC2)C1=O

| conformer | shape | ΔE (kJ/mol) |
| --- | --- | --- |
| 1 | C1-S2-C5-C6 176°; C7-C8-C9-C10 -66° | 0.00 |
| 2 | C1-S2-C5-C6 178°; C7-C8-C9-C10 -49° | 0.34 |
| 3 | C1-S2-C5-C6 176°; C7-C8-C9-C10 72° | 2.85 |
| 4 | C1-S2-C5-C6 178°; C7-C8-C9-C10 -53° | 3.75 |

## CS(=O)(=O)[C@H]1CC[C@H](CCl)C1=O

| conformer | shape | ΔE (kJ/mol) |
| --- | --- | --- |
| 1 | C1-S2-C5-C6 176°; C7-C8-C9-Cl10 -55° | 0.00 |
| 2 | C1-S2-C5-C6 176°; C7-C8-C9-Cl10 -55° | 0.49 |
| 3 | C1-S2-C5-C6 176°; C7-C8-C9-Cl10 64° | 1.47 |
| 4 | C1-S2-C5-C6 176°; C7-C8-C9-Cl10 68° | 5.41 |
| 5 | C1-S2-C5-C6 177°; C7-C8-C9-Cl10 164° | 10.28 |